Computed positions (pm) and forces (nN, ±0.014), distorted molecules. Atoms in the order of the SMILES, hydrogens last

# CP(C)(=O)c1cccc(Cl)c1

Energy above the relaxed shape: 56 zJ

atom x y z Fx Fy Fz
C1 147.8 -129.5 166.1 0.949 -2.245 -3.947
P2 39.7 -154.3 22.1 1.052 -2.650 -0.125
C3 -113.7 -214.3 96.1 -2.852 4.123 -2.078
O4 94.5 -246.4 -83.2 -0.717 1.706 1.600
C5 8.3 10.2 -37.8 0.101 0.807 -2.953
C6 35.7 37.4 -175.1 0.219 -1.646 2.002
C7 13.2 161.9 -227.5 -0.021 1.094 -0.107
C8 -36.1 265.8 -149.0 -0.991 1.263 0.881
C9 -66.7 239.8 -14.5 0.912 -1.047 -1.246
Cl10 -130.1 364.4 85.4 -0.107 0.140 0.192
C11 -42.5 111.9 38.9 -1.181 1.349 2.400
H12 165.9 -226.9 206.8 0.214 -0.842 0.578
H13 107.3 -66.7 236.2 -1.552 2.534 2.718
H14 240.2 -91.3 126.1 0.635 0.371 0.119
H15 -153.8 -137.7 169.1 0.785 -1.435 -0.954
H16 -103.9 -308.7 140.9 0.400 -1.893 0.881
H17 -190.3 -217.8 11.9 1.481 -0.279 1.676
H18 78.5 -43.4 -232.4 -0.098 -0.002 -0.347
H19 36.4 181.8 -330.0 0.109 0.034 -0.620
H20 -55.3 367.9 -189.6 0.400 -1.668 0.495
H21 -66.9 95.0 145.6 0.264 0.288 -1.164

# C#C/C=C\[C@@H](N)C=O

Energy above the relaxed shape: 93 zJ

atom x y z Fx Fy Fz
C1 97.5 -57.3 279.2 0.459 1.194 -0.653
C2 136.8 -7.9 175.3 -0.840 -0.358 -2.004
C3 172.6 30.1 36.7 5.930 -0.651 7.205
C4 89.1 45.3 -59.5 -4.973 1.259 -4.442
C5 -64.1 30.0 -49.6 1.263 -3.157 0.918
N6 -136.7 115.0 -140.1 2.210 -0.416 0.532
C7 -88.5 -119.6 -85.6 -3.490 -2.586 -2.371
O8 -174.4 -158.5 -169.0 3.795 2.403 3.475
H9 64.7 -76.8 377.7 -0.034 -0.427 0.328
H10 284.4 47.3 32.9 -2.382 -0.380 -1.052
H11 118.6 70.2 -161.5 0.329 0.051 0.546
H12 -96.5 33.2 58.3 0.583 0.321 -1.275
H13 -213.2 63.1 -175.8 -1.474 -0.418 -0.622
H14 -164.9 196.1 -90.5 -0.854 1.105 0.154
H15 -31.2 -201.3 -29.8 -0.521 2.063 -0.739

# CN(C)CCCN

Energy above the relaxed shape: 820 zJ

atom x y z Fx Fy Fz
C1 -148.7 -169.3 35.1 -5.930 3.406 8.233
N2 -64.0 -44.2 44.1 -0.939 -6.455 -2.916
C3 -111.5 58.1 139.8 -13.487 -14.956 -0.313
C4 -52.4 -13.6 -105.2 -3.438 16.548 12.486
C5 40.5 107.7 -112.0 7.048 -2.066 -2.434
C6 204.6 47.3 -82.7 -5.876 13.115 -2.051
N7 218.1 45.4 50.8 -13.247 1.460 5.910
H8 -269.2 -158.4 16.2 4.081 0.909 -0.142
H9 -117.4 -238.0 -32.3 2.281 -2.770 -3.383
H10 -158.2 -222.0 137.7 1.075 1.258 -2.161
H11 -221.1 83.6 114.7 2.660 1.043 0.277
H12 -129.3 -2.6 244.1 1.210 2.245 -3.788
H13 -45.6 121.7 151.8 9.249 10.668 1.664
H14 -40.8 -80.1 -170.7 2.425 -9.458 -7.014
H15 -147.1 38.1 -122.5 -1.186 -0.801 -1.158
H16 23.4 197.0 -46.7 -0.151 -1.934 -0.668
H17 53.8 141.8 -216.5 -0.933 0.082 0.626
H18 272.5 136.0 -116.5 -1.594 -2.807 -0.152
H19 214.3 -32.6 -138.4 1.031 -6.886 -4.482
H20 158.4 -19.9 110.1 0.053 1.906 -3.001
H21 295.7 15.4 75.2 15.669 -4.500 4.468

# C=CC[C@@H](N)C(N)=O

Energy above the relaxed shape: 154 zJ

atom x y z Fx Fy Fz
C1 147.1 -106.4 -186.1 0.021 -0.027 -0.081
C2 139.3 -44.4 -68.3 -0.075 -0.097 0.178
C3 78.7 90.8 -48.1 -0.227 0.542 0.076
C4 -55.5 81.8 26.1 -1.903 5.088 0.572
N5 -158.7 5.9 -44.1 -0.140 0.503 0.148
C6 -32.8 27.8 167.5 -0.252 0.569 0.091
N7 -128.7 -56.0 212.1 0.040 -0.026 -0.033
O8 64.2 61.2 233.3 0.050 -0.093 -0.059
H9 190.3 -205.0 -195.2 -0.001 0.036 0.001
H10 112.5 -58.6 -276.9 -0.007 -0.014 0.017
H11 175.7 -94.3 20.9 0.000 0.012 -0.033
H12 145.8 153.2 10.9 -0.023 -0.040 -0.029
H13 61.7 139.0 -144.5 0.016 -0.007 -0.003
H14 -104.8 213.5 45.0 2.379 -6.458 -0.840
H15 -199.9 62.4 -117.0 0.015 -0.012 0.027
H16 -116.5 -74.2 -89.8 0.125 -0.001 0.013
H17 -123.1 -90.2 306.2 0.014 0.010 -0.047
H18 -206.8 -76.2 152.4 -0.032 0.014 0.001

# CN(C)/C(O)=C\C(=O)CC(C)(C)C

Energy above the relaxed shape: 110 zJ

atom x y z Fx Fy Fz
C1 -60.9 13.2 253.8 -0.865 -2.499 -1.852
N2 -176.5 84.3 208.1 -2.355 2.214 -1.796
C3 -300.7 64.5 287.2 1.068 -1.387 -0.397
C4 -188.3 133.5 76.5 2.362 -3.752 3.402
O5 -268.3 236.4 63.2 -1.807 3.198 0.579
C6 -119.6 85.4 -30.4 -0.692 1.784 -1.901
C7 -76.5 -51.7 -53.8 -0.151 3.019 1.666
O8 -103.5 -142.3 21.7 -0.574 -2.048 1.120
C9 6.1 -72.4 -171.8 1.263 -2.535 -4.863
C10 162.5 -64.0 -155.1 -3.266 2.541 1.498
C11 203.4 -159.8 -45.4 2.916 -0.143 -1.649
C12 226.1 -95.3 -285.0 2.654 -2.738 -1.706
C13 198.1 82.8 -120.2 -0.845 -1.953 4.435
H14 25.3 44.7 196.6 0.226 -0.057 -0.197
H15 -77.0 -96.9 240.3 0.685 1.278 0.205
H16 -45.3 34.5 356.2 0.245 0.477 1.862
H17 -320.8 -47.4 289.3 -0.123 2.151 0.139
H18 -385.6 119.8 242.9 0.821 -0.760 0.298
H19 -282.6 101.1 389.5 -0.312 -0.358 -0.444
H20 -273.6 287.6 146.9 0.261 -1.023 -1.245
H21 -117.4 155.7 -116.3 0.083 -1.031 0.995
H22 -16.5 -178.7 -205.1 0.450 1.804 0.312
H23 -21.9 -4.6 -257.1 0.193 -0.801 1.363
H24 163.9 -137.2 49.3 -1.249 0.691 1.835
H25 179.1 -263.3 -68.4 -0.135 -0.025 -0.231
H26 313.0 -151.7 -35.7 -0.358 -0.389 0.059
H27 204.0 -202.1 -312.1 0.251 1.398 0.046
H28 193.0 -31.5 -368.2 0.212 -0.164 0.590
H29 340.1 -90.2 -275.5 -2.327 0.177 -0.338
H30 304.0 87.0 -102.9 1.018 0.486 -0.211
H31 166.6 153.5 -191.3 -0.430 1.129 -1.894
H32 149.7 114.1 -22.4 0.780 -0.683 -1.682

# C=C[C@@H](C=O)/C=C\N

Energy above the relaxed shape: 154 zJ

atom x y z Fx Fy Fz
C1 43.9 -277.3 -63.2 -0.164 4.819 1.445
C2 89.7 -150.5 -66.7 -4.707 -0.063 3.931
C3 21.2 -39.1 11.8 -1.790 0.332 -4.856
C4 102.0 25.9 109.3 5.661 2.031 3.929
O5 67.9 65.5 221.2 0.180 -0.782 -2.697
C6 -18.2 80.9 -85.1 -1.411 -0.250 2.253
C7 -105.4 179.6 -46.4 1.349 -2.828 2.060
N8 -167.7 191.4 77.8 4.364 -7.282 1.368
H9 98.4 -340.0 -120.7 1.872 -3.990 -2.441
H10 -40.7 -309.5 -4.1 0.105 0.132 -0.169
H11 170.4 -113.0 -117.7 3.230 0.076 -2.460
H12 -67.3 -78.7 53.3 -1.813 -0.486 1.187
H13 216.0 40.7 75.4 -3.218 -0.144 0.957
H14 17.1 75.2 -186.1 0.138 0.220 -0.370
H15 -138.2 252.3 -113.7 -0.342 1.588 -1.878
H16 -118.4 135.5 158.9 -2.141 2.742 -3.333
H17 -199.4 277.9 102.6 -1.315 3.884 1.073